Conformers, calculated (isolated molecules, atoms numbered as in the SMILES, hydrogens last, ±0.004 eV):

**C[Si](C)(C)/C=C/c1cccc(CO)c1**

conformer: shape, relative energy (eV)
1: C1-Si2-C5-C6 0°; C5-C6-C7-C8 176°; C10-C11-C12-O13 -142°; C11-C12-O13-H31 57°, 0.000
2: C1-Si2-C5-C6 119°; C5-C6-C7-C8 2°; C10-C11-C12-O13 -47°; C11-C12-O13-H31 -57°, 0.003
3: C1-Si2-C5-C6 -120°; C5-C6-C7-C8 6°; C10-C11-C12-O13 10°; C11-C12-O13-H31 -174°, 0.043
4: C1-Si2-C5-C6 -60°; C5-C6-C7-C8 176°; C10-C11-C12-O13 176°; C11-C12-O13-H31 179°, 0.088

**C[Si](C)(C)/C=C\c1cccc(CO)c1**

1: C1-Si2-C5-C6 -33°; C5-C6-C7-C8 143°; C10-C11-C12-O13 150°; C11-C12-O13-H31 -60°, 0.000
2: C1-Si2-C5-C6 32°; C5-C6-C7-C8 -139°; C10-C11-C12-O13 -50°; C11-C12-O13-H31 -55°, 0.011
3: C1-Si2-C5-C6 27°; C5-C6-C7-C8 -141°; C10-C11-C12-O13 55°; C11-C12-O13-H31 53°, 0.017
4: C1-Si2-C5-C6 -33°; C5-C6-C7-C8 -49°; C10-C11-C12-O13 134°; C11-C12-O13-H31 -54°, 0.020
5: C1-Si2-C5-C6 -11°; C5-C6-C7-C8 -90°; C10-C11-C12-O13 -60°; C11-C12-O13-H31 -54°, 0.078

**C[Si](C)(C)/C=C\c1cccc(F)c1**

1: C1-Si2-C5-C6 149°; C5-C6-C7-C8 48°, 0.000
2: C1-Si2-C5-C6 63°; C5-C6-C7-C8 89°, 0.056

**C[Si](C)(C)/C=C\c1cccc(S(C)(=O)=O)c1**

1: C1-Si2-C5-C6 -92°; C5-C6-C7-C8 -141°; C10-C11-S12-C13 -90°, 0.000
2: C1-Si2-C5-C6 -151°; C5-C6-C7-C8 136°; C10-C11-S12-C13 -90°, 0.013
3: C1-Si2-C5-C6 -146°; C5-C6-C7-C8 -50°; C10-C11-S12-C13 -90°, 0.056

**C[Si](C)(C)c1cccc(/C=C/C2CCC2)c1**

1: C1-Si2-C5-C6 -176°; C8-C9-C10-C11 -169°; C10-C11-C12-C13 -129°, 0.000
2: C1-Si2-C5-C6 -6°; C8-C9-C10-C11 -12°; C10-C11-C12-C13 -129°, 0.001
3: C1-Si2-C5-C6 -175°; C8-C9-C10-C11 10°; C10-C11-C12-C13 -129°, 0.001
4: C1-Si2-C5-C6 180°; C8-C9-C10-C11 -170°; C10-C11-C12-C13 -107°, 0.070

**C[Si](C)(C)c1cccc(/C=C/[SiH3])c1**

1: C1-Si2-C5-C6 177°; C8-C9-C10-C11 176°, 0.000
2: C1-Si2-C5-C6 -4°; C8-C9-C10-C11 -7°, 0.000
3: C1-Si2-C5-C6 178°; C8-C9-C10-C11 -6°, 0.000
4: C1-Si2-C5-C6 7°; C8-C9-C10-C11 -169°, 0.005